# Calculated isomers (gas phase, 298.15 K, machine-learned potential, ±1.3 kJ/mol)

## C15H17F3N4OS

isomer: enthalpy above the lowest of these (kJ/mol)
CNc1nc(N(C)C)c(/N=C/c2cc(C(F)(F)F)ccc2SC)o1: 0.0
CNc1nc(N(C)C)c(/N=C\c2cc(C(F)(F)F)ccc2SC)o1: 21.6

## C8H9ClF3N3OS

C#C[C@@]1(Cl)NCSC[C@@]1(N)C(=O)NC(F)(F)F: 0.0
C#C[C@@]1(Cl)NCSC[C@]1(N)C(=O)NC(F)(F)F: 1.4

## C13H13N7S

CSc1nc(Cn2cncn2)ncc1/C=C/c1cc[nH]n1: 0.0
CSc1nc(Cn2cncn2)ncc1/C=C\c1cc[nH]n1: 11.9

## C4H8O2S

O[C@@H]1CO[C@H](S)C1: 0.0
CO[C@@H]1COCS1: 55.3
CS[C@@H]1CCOO1: 239.8

## C7H5F3N2O

FC(F)(F)O/N=C/c1ccncc1: 0.0
FC(F)(F)O/N=C\c1ccncc1: 10.6

## C8H15N7O4S2

NN[C@@H]1CN[C@H](S(N)(=O)=O)[C@H]1S(=O)(=O)Nc1cccnn1: 0.0
NN[C@@H]1CN[C@@H](S(N)(=O)=O)[C@H]1S(=O)(=O)Nc1cccnn1: 8.5
NN[C@@H]1CN[C@@H](S(N)(=O)=O)[C@@H]1S(=O)(=O)Nc1cccnn1: 12.7
NN[C@@H]1CN[C@H](S(N)(=O)=O)[C@@H]1S(=O)(=O)Nc1cccnn1: 30.7

## C13H25NO4S3

CS[C@@H]1SC[C@@H](S(N)(=O)=O)[C@H]1O[C@@H]1CCCC[C@@H]1CCO: 0.0
CS[C@@H]1SC[C@@H](S(N)(=O)=O)[C@H]1O[C@H]1CCCC[C@H]1CCO: 4.5
CS[C@@H]1SC[C@@H](S(N)(=O)=O)[C@@H]1O[C@H]1CCCC[C@@H]1CCO: 17.2
CS[C@@H]1SC[C@@H](S(N)(=O)=O)[C@@H]1O[C@@H]1CCCC[C@@H]1CCO: 18.6

## C6H10OS2

CS/C=C\C(=O)CSC: 0.0
CS/C=C\[C@@H](C=O)SC: 30.9
C=CO[C@@H](S)/C=C\SC: 99.4
CS/C=C/C=C/[S@@](C)=O: 111.8
CSCC=C=C[S@@](C)=O: 179.8